Reaction enthalpies from bond strengths (calculated, gas phase, 298.15 K, bond dissociation enthalpies in kJ/mol, ±2 kJ/mol)

CSCCCC=[N+]=[N-] + chloromethane, CCl -> methane, C + CSCC(Cl)CC=[N+]=[N-]; broken H-C in CSCCCC=[N+]=[N-] 409.2, C-Cl in chloromethane, CCl 349.7; formed H-C in methane, C 438.0, C-Cl in CSCC(Cl)CC=[N+]=[N-] 350.3; ΔH 758.9 - 788.3 = -29.4 kJ/mol